Calculated enthalpies of isomers (isolated molecules, 298.15 K):

C9H10O2 (±2 kJ/mol):

isomer: relative enthalpy (kJ/mol)
COc1cc(C)cc(C=O)c1: 0.0
OC/C(O)=C/c1ccccc1: 7.1
CC(C)C1=CC(=O)C=CC1=O: 18.3
COCc1ccc(C=O)cc1: 28.2
CC(=O)[C@H]1C=C[C@@H](C=O)C=C1: 76.9
C#CC/C=C/C(=O)CC(C)=O: 183.8
OCCC#CCc1ccco1: 195.8
COCC1=C[C@@H]1c1ccco1: 317.7

C5H9N (±0.7 kJ/mol):

C=CC/C=N/C: 0.0
C=CC/C=N\C: 15.1

C17H30N2 (±3 kJ/mol):

C1CC[C@@]2(N[C@@H]3CCC[C@@H]4CNC[C@@H]43)CCC[C@H]2C1: 0.0
C(=N\[C@@H]1CC[C@@H]2CCCN[C@@H]2C1)/C1CCCCCC1: 15.0

C5H8O2 (±0.7 kJ/mol):

[O-]/[O+]=C\C1CCC1: 0.0
[O-]/[O+]=C/C1CCC1: 10.8

C5H6O2 (±1.4 kJ/mol):

Cc1ccc(O)o1: 0.0
Cc1occc1O: 20.6

C20H36N2S (±1.4 kJ/mol):

C1CC[C@@H]2[C@@H](C1)CCSC[C@H]2NC[C@@H]1CCC[C@@H]2NCCC[C@@H]12: 0.0
C1CC[C@@H]2[C@@H](C1)CCSC[C@H]2NC[C@@H]1CCC[C@H]2NCCC[C@@H]12: 9.6
C1CC[C@@H]2[C@@H](C1)CCSC[C@@H]2NC[C@H]1CCC[C@@H]2NCCC[C@@H]12: 17.7
C1CC[C@@H]2[C@@H](C1)CCSC[C@H]2NC[C@@H]1CCC[C@H]2NCCC[C@H]12: 24.0